# Computed conformers (gas phase, atoms numbered as in the SMILES, hydrogens last, ±0.4 kJ/mol)

## CC(=O)NCCCS

conformer: shape | ΔE (kJ/mol)
- 1: C1-C2-N4-C5 180°; C2-N4-C5-C6 -76°; N4-C5-C6-C7 -51°; C5-C6-C7-S8 -54°; C6-C7-S8-H19 -58° | 0.00
- 2: C1-C2-N4-C5 176°; C2-N4-C5-C6 -76°; N4-C5-C6-C7 -51°; C5-C6-C7-S8 -55°; C6-C7-S8-H19 -178° | 2.15
- 3: C1-C2-N4-C5 173°; C2-N4-C5-C6 -86°; N4-C5-C6-C7 -83°; C5-C6-C7-S8 59°; C6-C7-S8-H19 60° | 4.01
- 4: C1-C2-N4-C5 176°; C2-N4-C5-C6 -79°; N4-C5-C6-C7 175°; C5-C6-C7-S8 178°; C6-C7-S8-H19 62° | 4.67
- 5: C1-C2-N4-C5 -180°; C2-N4-C5-C6 81°; N4-C5-C6-C7 64°; C5-C6-C7-S8 -178°; C6-C7-S8-H19 -61° | 5.71

## O=C(NC1CCC1)[C@@]12CCC[C@H]1NCCCN2

- 1: O1-C2-N3-C4 -4°; C2-N3-C4-C5 -103°; O1-C2-C8-C9 -80°; hydrogen bond N3-H···N17 2.11 Å; hydrogen bond N13-H···O1 2.26 Å | 0.00
- 2: O1-C2-N3-C4 -5°; C2-N3-C4-C5 -96°; O1-C2-C8-C9 -80°; hydrogen bond N3-H···N17 2.12 Å; hydrogen bond N13-H···O1 2.25 Å | 0.23
- 3: O1-C2-N3-C4 1°; C2-N3-C4-C5 158°; O1-C2-C8-C9 69°; hydrogen bond N3-H···N13 1.95 Å | 4.54
- 4: O1-C2-N3-C4 5°; C2-N3-C4-C5 95°; O1-C2-C8-C9 54°; hydrogen bond N3-H···N13 1.92 Å | 6.10
- 5: O1-C2-N3-C4 1°; C2-N3-C4-C5 -79°; O1-C2-C8-C9 48°; hydrogen bond N3-H···N13 1.92 Å | 12.38